Conformers (computed, isolated molecules, atoms numbered as in the SMILES, hydrogens last, ±0.4 kJ/mol)

**OB(O)/C=C\c1cccs1**

conformer: shape, energy above the lowest (kJ/mol)
1: H11-O1-B2-O3 -1°; O1-B2-O3-H12 179°; O1-B2-C4-C5 -171°; C4-C5-C6-C7 45°, 0.00
2: H11-O1-B2-O3 -179°; O1-B2-O3-H12 -1°; O1-B2-C4-C5 34°; C4-C5-C6-C7 -169°, 4.89
3: H11-O1-B2-O3 0°; O1-B2-O3-H12 -180°; O1-B2-C4-C5 1°; C4-C5-C6-C7 -1°, 8.19

**OB(O)/C=C/c1ccncc1**

1: H12-O1-B2-O3 0°; O1-B2-O3-H13 -179°; O1-B2-C4-C5 2°; C4-C5-C6-C7 -180°, 0.00
2: H12-O1-B2-O3 -180°; O1-B2-O3-H13 0°; O1-B2-C4-C5 2°; C4-C5-C6-C7 178°, 2.27
3: H12-O1-B2-O3 -1°; O1-B2-O3-H13 0°; O1-B2-C4-C5 0°; C4-C5-C6-C7 -179°, 9.31

**OB(O)/C=C\c1ccncc1**

1: H12-O1-B2-O3 0°; O1-B2-O3-H13 -179°; O1-B2-C4-C5 168°; C4-C5-C6-C7 -47°, 0.00
2: H12-O1-B2-O3 179°; O1-B2-O3-H13 -179°; O1-B2-C4-C5 146°; C4-C5-C6-C7 144°, 9.72
3: H12-O1-B2-O3 -1°; O1-B2-O3-H13 -1°; O1-B2-C4-C5 12°; C4-C5-C6-C7 -139°, 18.66
4: H12-O1-B2-O3 0°; O1-B2-O3-H13 0°; O1-B2-C4-C5 16°; C4-C5-C6-C7 47°, 18.74

**O/C=C/Br**

1: H5-O1-C2-C3 0°, 0.00
2: H5-O1-C2-C3 180°, 3.51

**O/C=C\Br**

1: H5-O1-C2-C3 0°, 0.00
2: H5-O1-C2-C3 180°, 17.10

**O/C=C/C(F)(F)F**

1: H8-O1-C2-C3 1°; C2-C3-C4-F5 1°, 0.00
2: H8-O1-C2-C3 -180°; C2-C3-C4-F5 -1°, 2.85